Conformers of CN(C)[C@]1(C#N)C[C@H]1F, calculated (gas phase, atoms numbered as in the SMILES, hydrogens last, machine-learned potential, ±0.1 kcal/mol):

| conformer | shape | ΔE (kcal/mol) |
| --- | --- | --- |
| 1 | C1-N2-C4-C5 -60° | 0.00 |
| 2 | C1-N2-C4-C5 77° | 6.18 |

18
CN(C)[C@]1(C#N)C[C@H]1F conformer 1, 0.00 kcal/mol
C -1.725 0.454 -0.560
N -0.555 -0.403 -0.420
C 0.013 -0.745 -1.717
C 0.421 0.174 0.449
C 0.979 1.460 0.064
N 1.377 2.478 -0.317
C 1.344 -0.783 1.187
C 0.250 -0.096 1.916
F 0.596 0.882 2.790
H -1.490 1.403 -1.060
H -2.477 -0.070 -1.145
H -2.136 0.671 0.424
H 0.331 0.142 -2.281
H 0.874 -1.395 -1.577
H -0.735 -1.277 -2.300
H 2.345 -0.429 1.382
H 1.225 -1.830 0.955
H -0.637 -0.635 2.211

18
CN(C)[C@]1(C#N)C[C@H]1F conformer 2, 6.18 kcal/mol
C 1.188 1.057 1.020
N 0.933 0.154 -0.092
C 1.332 -1.205 0.222
C -0.416 0.303 -0.564
C -0.596 1.494 -1.370
N -0.733 2.465 -1.983
C -1.647 -0.078 0.278
C -1.291 -0.860 -0.931
F -2.075 -0.731 -2.030
H 0.625 0.780 1.923
H 2.250 1.042 1.254
H 0.912 2.071 0.736
H 0.726 -1.671 1.013
H 1.294 -1.826 -0.669
H 2.362 -1.179 0.569
H -2.498 0.581 0.211
H -1.464 -0.536 1.239
H -0.900 -1.860 -0.826